**Vibrations (computed, isolated molecules, harmonic)**

**CC(=O)c1cc(F)no1, C5H4FNO2**

Frequencies (harmonic, cm-1): 64, 120, 146, 158, 335, 358, 429, 509, 542, 617, 666, 694, 721, 829, 947, 973, 1005, 1047, 1052, 1094, 1238, 1297, 1402, 1469, 1479, 1482, 1542, 1652, 1763, 3054, 3125, 3177, 3302
Zero-point energy: 229.0 kJ/mol
Entropy at 298.15 K (vibrations below 60 cm^-1 counted as 60): 370.9 J/(mol K)
Rotational constants (GHz): 4.521, 1.032, 0.844

**O/N=C/[C@H]1C[C@H](F)CN1, C5H9FN2O**

Frequencies (harmonic, cm-1): 40, 78, 159, 198, 242, 345, 399, 400, 451, 478, 609, 733, 773, 852, 862, 879, 912, 955, 966, 977, 983, 1070, 1088, 1114, 1117, 1208, 1238, 1280, 1283, 1313, 1342, 1358, 1371, 1384, 1433, 1479, 1482, 1491, 1702, 3052, 3071, 3091, 3109, 3134, 3138, 3148, 3523, 3848
Zero-point energy: 389.7 kJ/mol
Entropy at 298.15 K (vibrations below 60 cm^-1 counted as 60): 383.8 J/(mol K)
Rotational constants (GHz): 4.011, 0.875, 0.829

**O/N=C\[C@H]1C[C@H](F)CN1, C5H9FN2O**

Frequencies (harmonic, cm-1): 47, 77, 145, 192, 278, 376, 394, 417, 443, 558, 671, 739, 777, 848, 855, 870, 893, 914, 939, 966, 979, 1066, 1084, 1114, 1133, 1209, 1233, 1284, 1292, 1299, 1333, 1345, 1361, 1380, 1394, 1477, 1478, 1492, 1707, 3040, 3080, 3090, 3107, 3133, 3145, 3186, 3539, 3846
Zero-point energy: 390.1 kJ/mol
Entropy at 298.15 K (vibrations below 60 cm^-1 counted as 60): 382.0 J/(mol K)
Rotational constants (GHz): 3.524, 1.014, 0.880

**C#CC/C=C(/C)OC, C7H10O**

Frequencies (harmonic, cm-1): 29, 86, 107, 199, 215, 228, 272, 322, 331, 407, 495, 563, 610, 639, 647, 776, 836, 931, 952, 1016, 1064, 1108, 1120, 1180, 1188, 1228, 1272, 1315, 1376, 1420, 1479, 1483, 1487, 1499, 1512, 1520, 1742, 2175, 3025, 3036, 3040, 3096, 3103, 3106, 3146, 3153, 3198, 3466
Zero-point energy: 395.9 kJ/mol
Entropy at 298.15 K (vibrations below 60 cm^-1 counted as 60): 398.0 J/(mol K)
Rotational constants (GHz): 4.143, 0.999, 0.895

**OB(O)Nc1nc(OCC/C=C/F)no1, C6H9BFN3O4**

Frequencies (harmonic, cm-1): 25, 28, 69, 84, 99, 105, 132, 182, 206, 245, 263, 317, 339, 360, 390, 484, 499, 511, 533, 548, 576, 666, 713, 741, 751, 794, 810, 837, 859, 899, 932, 945, 947, 1025, 1043, 1063, 1092, 1131, 1143, 1153, 1156, 1239, 1249, 1270, 1302, 1352, 1375, 1389, 1411, 1461, 1478, 1504, 1519, 1548, 1634, 1672, 1732, 3045, 3056, 3094, 3112, 3196, 3208, 3638, 3661, 3886
Zero-point energy: 464.9 kJ/mol
Entropy at 298.15 K (vibrations below 60 cm^-1 counted as 60): 506.8 J/(mol K)
Rotational constants (GHz): 1.274, 0.203, 0.184

**CN(C)CC[C@H](Cl)Oc1ccccc1, C11H16ClNO**

Frequencies (harmonic, cm-1): 22, 38, 48, 59, 105, 136, 181, 230, 243, 258, 288, 334, 341, 398, 410, 420, 438, 490, 516, 539, 616, 623, 702, 734, 765, 791, 833, 835, 893, 906, 973, 979, 998, 1015, 1027, 1050, 1068, 1087, 1100, 1106, 1125, 1144, 1171, 1187, 1197, 1200, 1249, 1268, 1298, 1313, 1317, 1330, 1360, 1375, 1414, 1422, 1443, 1470, 1481, 1493, 1496, 1500, 1509, 1512, 1518, 1533, 1641, 1652, 2931, 2939, 2945, 3072, 3078, 3085, 3089, 3115, 3125, 3128, 3133, 3186, 3194, 3206, 3213, 3224
Zero-point energy: 669.1 kJ/mol
Entropy at 298.15 K (vibrations below 60 cm^-1 counted as 60): 500.5 J/(mol K)
Rotational constants (GHz): 0.799, 0.380, 0.301